Isomers (calculated, isolated molecules, 298.15 K)

C8H13BO3 (±2 kJ/mol)

isomer	ΔH relative to the lowest isomer listed (kJ/mol)
CC(=O)C[C@H]1C[C@@H]1/C=C\B(O)O	0
C=C[C@H](C=O)C[C@H](C=C)B(O)O	32
O=C[C@H](/C=C\B(O)O)C1CCC1	33
C=C[C@H](O/C=C\B(O)O)C(=C)C	62
OB(O)C#C[C@H]1CCCCCO1	70
C=CC/C=C/OCC(=C)B(O)O	90
C=C[C@H](O/C=C\B(O)O)C1CC1	98
C#CCO[C@H]1CCC[C@H]1B(O)O	109

C14H23N5 (±1.2 kJ/mol)

isomer	ΔH relative to the lowest isomer listed (kJ/mol)
CN[C@H]1C[C@H]2CN[C@H]2[C@@H]1CN[C@H]1Cc2c[nH]nc2C1	0
CN[C@H]1C[C@@H]2CN[C@H]2[C@H]1CN[C@H]1Cc2c[nH]nc2C1	104

C11H19ClN2O (±3 kJ/mol)

isomer	ΔH relative to the lowest isomer listed (kJ/mol)
NC(=O)CN[C@]12CCCC[C@H]1CC[C@@H]2Cl	0
CN[C@]1(Cl)CN[C@H]2[C@@H]3CCC[C@]3(O)C[C@H]21	85
CO[C@H]1C[C@H]2CN[C@H](Cl)[C@H]3CCC[C@@]23N1	119
CC1(C)CC[C@H]2[C@@H](C1)NC[C@]2(Cl)/C=N/O	217

C11H13F3O2S (±1.1 kJ/mol)

isomer	ΔH relative to the lowest isomer listed (kJ/mol)
C[S@](=O)C[C@H](CO)c1ccc(C(F)(F)F)cc1	0
C[S@](=O)C[C@@H](CO)c1ccc(C(F)(F)F)cc1	2

C16H21ClN2O2 (±1.3 kJ/mol)

isomer	ΔH relative to the lowest isomer listed (kJ/mol)
N[C@]1(OC(=O)c2ccccc2)CCNC[C@H]2[C@H](Cl)CC[C@H]21	0
N[C@]1(OC(=O)c2ccccc2)CCNC[C@H]2[C@@H](Cl)CC[C@@H]21	2
N[C@]1(OC(=O)c2ccccc2)CCNC[C@H]2[C@@H]1CC[C@H]2Cl	8
N[C@]1(OC(=O)c2ccccc2)CCNC[C@H]2[C@@H](Cl)CC[C@H]21	11

C8H14N2O4 (±1 kJ/mol)

isomer	ΔH relative to the lowest isomer listed (kJ/mol)
CO/C(COC(C)=O)=N/CNC(C)=O	0
CO/C(COC(C)=O)=N\CNC(C)=O	19

C6H6N2O2S (±0.9 kJ/mol)

isomer	ΔH relative to the lowest isomer listed (kJ/mol)
CS/C=C/c1nc(C=O)no1	0
CS/C=C\c1nc(C=O)no1	0

C13H20N2O (±3 kJ/mol)

isomer	ΔH relative to the lowest isomer listed (kJ/mol)
CN(C)CC(=O)N(C)CCc1ccccc1	0
CO/C(CC(C)(C)C)=N/Cc1ccncc1	17
c1ccc(CN[C@H]2CCCCOCC2)nc1	62